## Geometry (computed, gas phase, Å, at the energy minimum)

36
C12H14ClN5O2S2
H -0.576 1.434 -3.456
C 0.143 1.588 -2.650
H -1.749 0.410 0.324
N -0.072 -3.017 -0.458
H -1.900 3.831 -1.062
C -1.155 -3.455 -1.184
H -2.112 2.107 -1.318
H -1.601 0.763 2.035
N -1.892 -2.004 0.240
H 1.956 -3.072 0.102
O -0.400 0.211 3.838
H -0.361 -1.403 2.384
N 0.779 0.886 3.511
N 3.199 -0.951 -0.376
H -1.066 -4.195 -1.958
C 0.996 0.457 -0.237
H -0.295 3.655 -2.682
O 1.502 -4.384 -1.375
S -0.035 0.063 -1.692
C 1.056 0.867 2.265
S -1.085 2.677 0.774
C -1.123 0.893 1.069
H 1.158 -1.698 1.562
C 2.247 -0.296 -0.318
H 1.134 1.626 -3.100
C -1.395 2.867 -1.008
C 0.153 -1.297 1.434
H 1.228 1.518 -0.301
C 0.266 0.223 1.115
H 0.704 3.209 -1.329
N -2.243 -2.868 -0.791
H -0.445 0.350 4.788
Cl 2.514 1.734 1.924
C 1.236 -3.528 -0.581
C -0.160 2.890 -1.913
C -0.605 -2.090 0.422
SMILES: N#C[C@H]1SCCCSC[C@]1(Cc1nncn1C=O)/C(Cl)=N\O

36
C12H14ClN5O2S2
C -2.367 -2.693 -1.547
O -3.148 -3.587 -1.379
N -1.294 3.721 0.519
C -0.440 0.365 -0.472
H 3.742 2.003 1.991
H 1.452 3.289 1.118
H 1.842 1.923 3.415
Cl -2.986 0.945 -1.413
N 1.184 -2.542 -1.244
H -3.891 -0.876 1.697
H -0.456 1.993 -1.866
N -2.366 -0.351 0.802
H -2.642 -1.687 -1.877
S 0.179 0.869 2.210
C -0.072 -0.487 -1.721
C -1.928 0.263 -0.221
S 1.679 2.223 -1.015
C 1.913 1.157 2.641
H 1.392 -0.217 0.448
O -3.742 -0.409 0.869
H 2.330 0.264 3.105
C -0.092 1.841 -0.847
H 3.034 3.452 0.375
N 0.925 -3.884 -0.976
C 2.829 1.632 1.518
C -0.765 2.861 -0.045
H -0.780 -0.280 -2.525
C 2.254 2.735 0.629
H 0.918 -0.170 -2.051
H 3.139 0.792 0.897
H -0.900 -4.964 -0.893
C 0.046 -1.947 -1.460
N -0.987 -2.859 -1.344
C 0.344 -0.161 0.734
H 0.012 -1.170 0.965
C -0.359 -4.047 -1.039
SMILES: N#C[C@H]1SCCCSC[C@@]1(Cc1nncn1C=O)/C(Cl)=N/O

27
C10H13NO3
C 1.444 -0.990 0.545
H 0.446 -3.275 -1.382
H 1.086 -1.658 -1.763
O 1.135 1.379 2.379
O 1.912 -0.203 -0.244
C -0.852 0.719 -2.008
H 0.990 1.586 1.450
C 2.080 0.339 2.436
H -1.358 3.514 -0.159
O 0.719 -2.081 0.222
H 2.309 0.189 3.487
H -1.300 -1.901 -2.440
N 1.600 -0.908 1.897
H -1.981 1.801 1.517
C -1.315 2.464 -0.413
C -1.615 0.153 0.194
C -1.050 -1.715 -1.394
H -1.888 -0.594 0.929
C 0.370 -2.213 -1.162
H -0.632 2.810 -2.421
H 2.986 0.600 1.893
H -1.733 -2.305 -0.782
C -1.200 -0.254 -1.072
H -0.520 0.416 -2.994
H 0.947 -1.443 2.444
C -0.909 2.068 -1.685
C -1.671 1.503 0.525
SMILES: O=C(NCO)OCCc1ccccc1

45
C15H27O2P
H 0.531 0.224 -5.404
H -1.505 -3.449 3.024
H 0.371 -0.848 0.689
H -0.292 2.093 -4.020
C 0.766 -0.588 -4.710
C -1.181 2.873 0.117
C 3.693 -1.990 3.767
H 3.627 -2.815 4.477
H 1.491 -2.624 2.223
H -2.339 -2.280 1.998
H 0.865 2.509 0.600
H -1.092 -0.460 -1.027
H -2.772 1.446 0.385
H -3.229 2.838 -0.588
H 4.487 -1.322 4.100
H 1.144 0.509 -0.882
C -2.138 1.336 -1.634
H -0.890 3.630 -0.613
C -2.417 2.139 -0.382
C -1.161 1.504 -3.720
C -0.042 -0.326 1.551
C -0.893 0.458 -1.580
H 2.095 -0.825 4.623
H 1.099 -2.991 3.900
P -0.381 -1.293 3.046
C -0.708 0.179 -3.068
C 0.310 1.201 -0.994
H 2.460 -0.422 2.961
H -3.012 0.715 -1.872
H -0.680 1.475 2.372
O 0.619 -0.184 -3.366
H 0.119 -1.441 -4.936
C -0.273 0.989 1.487
C -1.359 -2.656 2.290
H 3.987 -2.405 2.803
H -0.863 -3.075 1.412
H 1.804 -0.879 -4.846
H -1.407 3.389 1.051
O -1.887 2.223 -2.728
C -0.008 1.907 0.323
H -1.797 1.339 -4.593
H -1.378 -0.634 -3.376
H 0.638 1.960 -1.707
C 1.236 -2.172 3.188
C 2.362 -1.258 3.657
SMILES: CCC[P@](C)/C=C/[C@@H]1CC[C@H]2OC[C@@H](OC)[C@H]2C1